Heats of reaction (calculated, gas phase, 298.15 K, ±0.8 kcal/mol)

reaction: type; ΔH (kcal/mol); ΔG (kcal/mol)
N#Cc1ccc(-c2cncs2)cc1 + C (methane) → C#N (hydrogen cyanide) + Cc1ccc(-c2cncs2)cc1: exchange of groups with methane; 8.1; 6.9
N#Cc1ccc(-c2cncs2)cc1 + O (water) → NC(=O)c1ccc(-c2cncs2)cc1: addition of water to the C≡N bond; -18.0; -6.7
CN(C)c1cccs1 (2-dimethylaminothiophene) + ClCl (chlorine) → CN(CCl)c1cccs1 + Cl (hydrogen chloride): chlorination of a saturated carbon; -32.6; -31.9
CN(C)c1cccs1 (2-dimethylaminothiophene) + ClCl (chlorine) → CN(C)c1ccc(Cl)s1 + Cl (hydrogen chloride): chlorination of the aromatic ring; -25.5; -25.2
CNc1cccc(SC)c1OC(=O)C1CCCC(N(C)C)C1C + ClCl (chlorine) → CNc1cccc(SC)c1OC(=O)C1CCC(Cl)C(N(C)C)C1C + Cl (hydrogen chloride): chlorination of a saturated carbon; -26.1; -25.4
CNc1cccc(SC)c1OC(=O)C1CCCC(N(C)C)C1C + ClCl (chlorine) → CNc1cc(Cl)cc(SC)c1OC(=O)C1CCCC(N(C)C)C1C + Cl (hydrogen chloride): chlorination of the aromatic ring; -26.6; -25.8
O=S(=O)(Nc1nnn[nH]1)C1CCc2cnccc2C1 + ClCl (chlorine) → O=S(=O)(Nc1nnn[nH]1)C1Cc2ccncc2C(Cl)C1 + Cl (hydrogen chloride): chlorination of a saturated carbon; -29.0; -28.2
O=S(=O)(Nc1nnn[nH]1)C1CCc2cnccc2C1 + ClCl (chlorine) → O=S(=O)(Nc1nnn[nH]1)C1Cc2ccncc2CC1Cl + Cl (hydrogen chloride): chlorination of a saturated carbon; -28.2; -27.3
N#CCOC(=O)C(N)[N+](=O)[O-] + C (methane) → CC(N)[N+](=O)[O-] + N#CCOC=O: exchange of groups with methane; 1.2; -1.2
N#CCOC(=O)C(N)[N+](=O)[O-] + O (water) → N#CCO + NC(C(=O)O)[N+](=O)[O-]: hydrolysis of the C(=O)-O bond; 1.9; 0.2
COC(=O)c1cccc(N(C)C)c1C(=O)O + ClCl (chlorine) → COC(=O)c1ccc(Cl)c(N(C)C)c1C(=O)O + Cl (hydrogen chloride): chlorination of the aromatic ring; -26.1; -25.8
COC(=O)c1cccc(N(C)C)c1C(=O)O + ClCl (chlorine) → COC(=O)c1cc(Cl)cc(N(C)C)c1C(=O)O + Cl (hydrogen chloride): chlorination of the aromatic ring; -28.7; -28.1